**Electron affinities of radicals, calculated (isolated molecules, 298.15 K, from a machine-learned potential, ±3 kJ/mol)**

radical                                                anion                                                   electron affinity (kJ/mol)
CNC(=O)[C](O)[Si](C)(C)c1c(S(C)(=O)=O)nnc(C=NO)c1Br    CNC(=O)[C-](O)[Si](C)(C)c1c(S(C)(=O)=O)nnc(C=NO)c1Br    190.4
C=C(C)C=C=CC[CH]C(=O)O                                 C=C(C)C=C=CC[CH-]C(=O)O                                 191.0
CNC(=O)C(O)[Si](C)(C)c1c(S(C)(=O)=O)nnc(C=N[O])c1Br    CNC(=O)C(O)[Si](C)(C)c1c(S(C)(=O)=O)nnc(C=N[O-])c1Br    267.4
C=CCC1=CC(c2ccc(F)cc2)=N[N]1                           C=CCc1cc(-c2ccc(F)cc2)n[n-]1                            292.8
C[N]C(=O)C(O)[Si](C)(C)c1c(S(C)(=O)=O)nnc(C=NO)c1Br    C[N-]C(=O)C(O)[Si](C)(C)c1c(S(C)(=O)=O)nnc(C=NO)c1Br    329.9
[CH2]S(=O)(=O)c1nnc(C=NO)c(Br)c1[Si](C)(C)C(O)C(=O)NC  [CH2-]S(=O)(=O)c1nnc(C=NO)c(Br)c1[Si](C)(C)C(O)C(=O)NC  336.9
C=C(C)C=C=CCCC([O])=O                                  C=C(C)C=C=CCCC(=O)[O-]                                  341.9
CP(C)COP([O])(=O)O                                     CP(C)COP(=O)([O-])O                                     429.9